**Computed tautomers (gas phase, 298.15 K, from a machine-learned potential, ±0.5 kcal/mol)**

| tautomer A | tautomer B | ΔH (A to B) (kcal/mol) | ΔG (A to B) (kcal/mol) |
| --- | --- | --- | --- |
| C#Cc1cccc(C(=O)CCl)c1 | C#Cc1cccc(C(O)=CCl)c1 | 6.0 | 6.2 |
| O=Cc1cc2cccc(F)c2[nH]1 | O=CC1C=c2cccc(F)c2=N1 | 36.2 | 35.6 |
| O=Cc1cc2cccc(F)c2[nH]1 | OC=C1C=c2cccc(F)c2=N1 | 24.3 | 24.5 |
| N#Cc1ccc(C(O)C=CC(N)=O)cc1 | N#Cc1ccc(C(O)C=CC(=N)O)cc1 | 12.6 | 12.3 |